Calculated positions (Å), a relaxed molecule. Atoms in the order of the SMILES, hydrogens last

CSc1ccc(CCO)s1

Aromatic bonds: C3:C4, C3:S10, C4:C5, C5:C6, C6:S10

Angles: C1–S2–C3 100°, S2–C3–C4 128°, S2–C3–S10 121°, C4–C3–S10 111°, C3–C4–C5 113°, C4–C5–C6 113°, C5–C6–C7 128°, C5–C6–S10 111°, C7–C6–S10 122°, C6–C7–C8 112°, C7–C8–O9 112°, C3–S10–C6 93°

20
CSc1ccc(CCO)s1
C -1.710 -3.316 -0.625
S -2.845 -1.922 -0.417
C -1.714 -0.658 0.000
C -1.451 -0.144 1.241
C -0.499 0.911 1.210
C -0.046 1.195 -0.053
C 1.016 2.171 -0.447
C 2.391 1.512 -0.507
O 2.793 1.002 0.748
S -0.800 0.169 -1.210
H -2.320 -4.168 -0.916
H -1.201 -3.534 0.310
H -0.989 -3.106 -1.409
H -1.932 -0.513 2.134
H -0.166 1.455 2.082
H 0.790 2.613 -1.419
H 1.043 2.976 0.288
H 3.141 2.248 -0.787
H 2.387 0.722 -1.265
H 2.113 0.388 1.042